Conformers of C=C[C@@H](CF)C[C@@H](C=C)COC (computed, gas phase, atoms numbered as in the SMILES, hydrogens last, from a machine-learned potential, ±0.1 kcal/mol)

conformer: shape, energy above the lowest (kcal/mol)
1: C1-C2-C3-C4 111°; C2-C3-C4-F5 -177°; C2-C3-C6-C7 67°; C3-C6-C7-C8 71°; C6-C7-C8-C9 13°, 0.00
2: C1-C2-C3-C4 117°; C2-C3-C4-F5 -171°; C2-C3-C6-C7 177°; C3-C6-C7-C8 -176°; C6-C7-C8-C9 -114°, 1.13
3: C1-C2-C3-C4 114°; C2-C3-C4-F5 -179°; C2-C3-C6-C7 63°; C3-C6-C7-C8 62°; C6-C7-C8-C9 -123°, 1.56
4: C1-C2-C3-C4 -16°; C2-C3-C4-F5 71°; C2-C3-C6-C7 60°; C3-C6-C7-C8 61°; C6-C7-C8-C9 -123°, 1.69
5: C1-C2-C3-C4 118°; C2-C3-C4-F5 68°; C2-C3-C6-C7 171°; C3-C6-C7-C8 76°; C6-C7-C8-C9 -140°, 1.82